Relaxed molecules: calculated positions (Å); atoms in no particular order

atom,x (Å),y (Å),z (Å)
H1,1.053,1.363,-1.203
H2,-1.029,0.632,-2.708
H3,-0.359,-0.707,2.831
H4,-0.902,3.484,-0.751
H5,0.679,-0.945,-1.791
C6,-1.256,0.092,-1.789
C7,0.765,-0.763,0.989
H8,0.657,2.062,0.350
H9,2.025,-2.354,1.760
H10,1.330,-0.234,3.018
H11,-0.663,-2.091,-1.642
H12,-0.558,2.833,-2.192
C13,-0.431,-0.619,0.067
N14,-0.165,3.038,-1.282
C15,0.237,1.798,-0.622
C16,-0.331,-1.084,-1.403
H17,-2.300,-0.213,-1.810
H18,0.175,0.882,2.287
H19,-1.704,1.244,0.094
H20,1.390,-2.666,0.143
H21,1.610,-0.222,0.549
H22,0.333,-2.805,1.548
C23,1.154,-2.231,1.115
C24,-0.881,0.778,-0.452
C25,0.464,-0.167,2.359
H26,-1.292,-1.109,0.534

SMILES: CC(C)[C@@H]1CC[C@@H]1CN

---

atom,x (Å),y (Å),z (Å)
C1,1.250,0.093,0.301
H2,-0.364,-3.323,0.785
N3,-0.131,-1.769,-1.444
C4,-1.117,3.198,0.842
H5,0.123,-0.918,1.827
O6,0.741,-2.610,-1.641
O7,1.440,-2.223,1.066
H8,1.779,-2.500,0.206
O9,-1.117,-2.830,0.432
C10,0.354,1.293,0.254
C11,-1.029,3.002,-0.506
H12,2.114,0.276,0.941
C13,-0.186,1.906,-0.841
S14,-0.174,2.059,1.705
H15,-1.429,-0.894,-0.070
H16,-1.544,3.613,-1.230
O17,-0.588,-1.021,-2.287
C18,-0.631,-1.626,-0.004
H19,-1.678,3.949,1.372
H20,1.632,-0.103,-0.703
H21,0.006,1.574,-1.850
C22,0.549,-1.148,0.849

SMILES: O=[N+]([O-])[C@@H](O)[C@@H](O)Cc1cccs1